**Calculated bond dissociation enthalpies (gas phase, 298.15 K, ±0.02 eV)**

C#CC1CC=CC(=O)C1

{"bond": "C-H", "radicals_formed": "[C]#CC1CC=CC(=O)C1 + [H]", "bond_dissociation_enthalpy_ev": 5.789}
{"bond": "C-C", "radicals_formed": "[C]#C + O=C1C=CC[CH]C1", "bond_dissociation_enthalpy_ev": 5.334}
{"bond": "C-H", "radicals_formed": "C#CC1CC=[C]C(=O)C1 + [H]", "bond_dissociation_enthalpy_ev": 4.909}
{"bond": "C-H", "radicals_formed": "C#CC1C[C]=CC(=O)C1 + [H]", "bond_dissociation_enthalpy_ev": 4.708}
{"bond": "C-H", "radicals_formed": "C#CC1[CH]C(=O)C=CC1 + [H]", "bond_dissociation_enthalpy_ev": 4.084}
{"bond": "C-H", "radicals_formed": "C#C[C]1CC=CC(=O)C1 + [H]", "bond_dissociation_enthalpy_ev": 3.774}
{"bond": "C-H", "radicals_formed": "C#CC1[CH]C=CC(=O)C1 + [H]", "bond_dissociation_enthalpy_ev": 3.651}

C#CCC1CC=CC(=O)C1

{"bond": "C-H", "radicals_formed": "[C]#CCC1CC=CC(=O)C1 + [H]", "bond_dissociation_enthalpy_ev": 5.784}
{"bond": "C-C", "radicals_formed": "[C]#C + [CH2]C1CC=CC(=O)C1", "bond_dissociation_enthalpy_ev": 5.458}
{"bond": "C-H", "radicals_formed": "C#CCC1CC=[C]C(=O)C1 + [H]", "bond_dissociation_enthalpy_ev": 4.904}
{"bond": "C-H", "radicals_formed": "C#CCC1C[C]=CC(=O)C1 + [H]", "bond_dissociation_enthalpy_ev": 4.701}
{"bond": "C-H", "radicals_formed": "C#CC[C]1CC=CC(=O)C1 + [H]", "bond_dissociation_enthalpy_ev": 4.248}
{"bond": "C-H", "radicals_formed": "C#CCC1[CH]C(=O)C=CC1 + [H]", "bond_dissociation_enthalpy_ev": 4.064}
{"bond": "C-H", "radicals_formed": "C#C[CH]C1CC=CC(=O)C1 + [H]", "bond_dissociation_enthalpy_ev": 3.897}
{"bond": "C-H", "radicals_formed": "C#CCC1[CH]C=CC(=O)C1 + [H]", "bond_dissociation_enthalpy_ev": 3.623}
{"bond": "C-C", "radicals_formed": "C#C[CH2] + O=C1C=CC[CH]C1", "bond_dissociation_enthalpy_ev": 3.383}

C=C(C)C1CC=CC(=O)C1

{"bond": "C-H", "radicals_formed": "C=C(C)C1CC=[C]C(=O)C1 + [H]", "bond_dissociation_enthalpy_ev": 4.895}
{"bond": "C-H", "radicals_formed": "[CH]=C(C)C1CC=CC(=O)C1 + [H]", "bond_dissociation_enthalpy_ev": 4.827}
{"bond": "C-H", "radicals_formed": "C=C(C)C1C[C]=CC(=O)C1 + [H]", "bond_dissociation_enthalpy_ev": 4.690}
{"bond": "C-C", "radicals_formed": "C=[C]C1CC=CC(=O)C1 + [CH3]", "bond_dissociation_enthalpy_ev": 4.285}
{"bond": "C-C", "radicals_formed": "C=[C]C + O=C1C=CC[CH]C1", "bond_dissociation_enthalpy_ev": 4.176}
{"bond": "C-H", "radicals_formed": "C=C(C)C1[CH]C(=O)C=CC1 + [H]", "bond_dissociation_enthalpy_ev": 4.052}
{"bond": "C-H", "radicals_formed": "[CH2]C(=C)C1CC=CC(=O)C1 + [H]", "bond_dissociation_enthalpy_ev": 3.828}
{"bond": "C-H", "radicals_formed": "C=C(C)[C]1CC=CC(=O)C1 + [H]", "bond_dissociation_enthalpy_ev": 3.701}
{"bond": "C-H", "radicals_formed": "C=C(C)C1[CH]C=CC(=O)C1 + [H]", "bond_dissociation_enthalpy_ev": 3.587}

C=CCC1CC=CC(=O)C1

{"bond": "C-H", "radicals_formed": "C=CCC1CC=[C]C(=O)C1 + [H]", "bond_dissociation_enthalpy_ev": 4.902}
{"bond": "C-H", "radicals_formed": "[CH]=CCC1CC=CC(=O)C1 + [H]", "bond_dissociation_enthalpy_ev": 4.822}
{"bond": "C-H", "radicals_formed": "C=CCC1C[C]=CC(=O)C1 + [H]", "bond_dissociation_enthalpy_ev": 4.694}
{"bond": "C-H", "radicals_formed": "C=[C]CC1CC=CC(=O)C1 + [H]", "bond_dissociation_enthalpy_ev": 4.679}
{"bond": "C-C", "radicals_formed": "[CH]=C + [CH2]C1CC=CC(=O)C1", "bond_dissociation_enthalpy_ev": 4.379}
{"bond": "C-H", "radicals_formed": "C=CC[C]1CC=CC(=O)C1 + [H]", "bond_dissociation_enthalpy_ev": 4.216}
{"bond": "C-H", "radicals_formed": "C=CCC1[CH]C(=O)C=CC1 + [H]", "bond_dissociation_enthalpy_ev": 4.043}
{"bond": "C-H", "radicals_formed": "C=C[CH]C1CC=CC(=O)C1 + [H]", "bond_dissociation_enthalpy_ev": 3.732}
{"bond": "C-H", "radicals_formed": "C=CCC1[CH]C=CC(=O)C1 + [H]", "bond_dissociation_enthalpy_ev": 3.608}
{"bond": "C-C", "radicals_formed": "[CH2]C=C + O=C1C=CC[CH]C1", "bond_dissociation_enthalpy_ev": 3.213}